# Bond dissociation enthalpy by substituent (calculated, isolated molecules, 298.15 K, from a machine-learned potential, ±2 kJ/mol)

| substituent | molecule | product | bond dissociation enthalpy (kJ/mol) |
| --- | --- | --- | --- |
| tert-butyl | CC(=O)Nc1ccc(C(C)(C)C)o1 | CC(=O)Nc1c[c]c(C(C)(C)C)o1 + [H] | 499.7 |
| phenyl | CC(=O)Nc1ccc(-c2ccccc2)o1 | CC(=O)Nc1c[c]c(-c2ccccc2)o1 + [H] | 499.8 |
| isopropyl | CC(=O)Nc1ccc(C(C)C)o1 | CC(=O)Nc1c[c]c(C(C)C)o1 + [H] | 500.1 |
| acetamido | CC(=O)Nc1ccc(NC(C)=O)o1 | CC(=O)Nc1[c]cc(NC(C)=O)o1 + [H] | 500.3 |
| ethyl | CCc1ccc(NC(C)=O)o1 | CCc1[c]cc(NC(C)=O)o1 + [H] | 500.5 |
| methyl | CC(=O)Nc1ccc(C)o1 | CC(=O)Nc1c[c]c(C)o1 + [H] | 500.6 |
| H | CC(=O)Nc1ccco1 | CC(=O)Nc1c[c]co1 + [H] | 501.0 |
| benzyl | CC(=O)Nc1ccc(Cc2ccccc2)o1 | CC(=O)Nc1c[c]c(Cc2ccccc2)o1 + [H] | 501.0 |
| vinyl | C=Cc1ccc(NC(C)=O)o1 | C=Cc1[c]cc(NC(C)=O)o1 + [H] | 501.3 |
| formyl | CC(=O)Nc1ccc(C=O)o1 | CC(=O)Nc1c[c]c(C=O)o1 + [H] | 502.3 |
| mercapto | CC(=O)Nc1ccc(S)o1 | CC(=O)Nc1c[c]c(S)o1 + [H] | 502.4 |
| ethynyl | C#Cc1ccc(NC(C)=O)o1 | C#Cc1[c]cc(NC(C)=O)o1 + [H] | 503.2 |
| dimethylamino | CC(=O)Nc1ccc(N(C)C)o1 | CC(=O)Nc1c[c]c(N(C)C)o1 + [H] | 503.5 |
| methoxycarbonyl | COC(=O)c1ccc(NC(C)=O)o1 | COC(=O)c1[c]cc(NC(C)=O)o1 + [H] | 504.1 |
| amino | CC(=O)Nc1ccc(N)o1 | CC(=O)Nc1c[c]c(N)o1 + [H] | 504.6 |
| carboxy | CC(=O)Nc1ccc(C(=O)O)o1 | CC(=O)Nc1c[c]c(C(=O)O)o1 + [H] | 504.7 |
| carbamoyl | CC(=O)Nc1ccc(C(N)=O)o1 | CC(=O)Nc1c[c]c(C(N)=O)o1 + [H] | 505.0 |
| hydroxy | CC(=O)Nc1ccc(O)o1 | CC(=O)Nc1c[c]c(O)o1 + [H] | 505.2 |
| acetoxy | CC(=O)Nc1ccc(OC(C)=O)o1 | CC(=O)Nc1c[c]c(OC(C)=O)o1 + [H] | 507.4 |
| nitro | CC(=O)Nc1ccc([N+](=O)[O-])o1 | CC(=O)Nc1c[c]c([N+](=O)[O-])o1 + [H] | 510.3 |